## Calculated isomers of C13H20 (gas phase, 298.15 K, machine-learned potential, ±1 kJ/mol)

isomer,ΔH relative to the lowest isomer listed (kJ/mol)
C=CC[C@H](C=C)C[C@H](C=C)CC=C,0.7
C=CC[C@H](C=C)C[C@@H](C=C)CC=C,0.0